## Conformers of C#C[C@@H](P(C)C)[C@@](C)(CCl)[C@H]1CO[C@](CCO)([C@@H](C)P(C)C)C1 (calculated, gas phase, atoms numbered as in the SMILES, hydrogens last, machine-learned potential, ±0.004 eV)

conformer	shape	relative energy (eV)
1	C2-C3-P4-C5 -136°; C2-C3-C7-C8 -179°; C3-C7-C9-Cl10 -175°; C3-C7-C11-C12 49°; O13-C14-C15-C16 -61°; hydrogen bond O17-H···O13 1.93 Å	0.000
2	C2-C3-P4-C5 -135°; C2-C3-C7-C8 -53°; C3-C7-C9-Cl10 65°; C3-C7-C11-C12 81°; O13-C14-C15-C16 40°; hydrogen bond O17-H···O13 1.95 Å	0.004
3	C2-C3-P4-C5 -164°; C2-C3-C7-C8 42°; C3-C7-C9-Cl10 -166°; C3-C7-C11-C12 59°; O13-C14-C15-C16 42°; hydrogen bond O17-H···O13 1.95 Å	0.028
4	C2-C3-P4-C5 24°; C2-C3-C7-C8 56°; C3-C7-C9-Cl10 -173°; C3-C7-C11-C12 -56°; O13-C14-C15-C16 49°; hydrogen bond O17-H···O13 1.95 Å	0.077
5	C2-C3-P4-C5 -66°; C2-C3-C7-C8 -77°; C3-C7-C9-Cl10 -91°; C3-C7-C11-C12 170°; O13-C14-C15-C16 -65°	0.122